**Calculated vibrations (isolated molecules, harmonic)**

**N[C@@]1(CO)C[C@@H](CCO)CS1, C7H15NO2S**

Harmonic vibrations (cm^-1): 36, 69, 75, 143, 172, 187, 217, 267, 300, 306, 332, 342, 373, 420, 430, 461, 511, 525, 552, 718, 760, 822, 850, 880, 891, 924, 946, 984, 1003, 1039, 1060, 1086, 1094, 1107, 1126, 1129, 1171, 1189, 1228, 1245, 1283, 1286, 1330, 1342, 1354, 1371, 1384, 1394, 1410, 1421, 1437, 1480, 1482, 1499, 1511, 1519, 1660, 2994, 3008, 3015, 3028, 3044, 3049, 3066, 3102, 3110, 3113, 3118, 3493, 3580, 3767, 3842
Zero-point energy: 142.2 kcal/mol
Entropy at 298.15 K (vibrations below 60 cm^-1 counted as 60): 457.4 J/(mol K)
Rotational constants (GHz): 1.285, 0.641, 0.503

**N[C@@]1(CO)C[C@H](CCO)CS1, C7H15NO2S**

Harmonic vibrations (cm^-1): 43, 72, 96, 121, 165, 185, 213, 264, 274, 304, 334, 356, 390, 409, 427, 446, 511, 537, 564, 728, 764, 819, 855, 880, 897, 938, 940, 977, 1016, 1048, 1067, 1083, 1092, 1107, 1123, 1159, 1170, 1191, 1235, 1251, 1267, 1285, 1293, 1324, 1346, 1365, 1378, 1387, 1407, 1439, 1456, 1478, 1481, 1497, 1514, 1532, 1663, 2990, 3008, 3028, 3037, 3041, 3050, 3054, 3083, 3105, 3116, 3119, 3498, 3580, 3762, 3861
Zero-point energy: 142.2 kcal/mol
Entropy at 298.15 K (vibrations below 60 cm^-1 counted as 60): 457.1 J/(mol K)
Rotational constants (GHz): 1.768, 0.510, 0.464